# Reaction enthalpies from bond strengths (calculated, gas phase, 298.15 K, bond dissociation enthalpies in kJ/mol, machine-learned potential, ±1.9 kJ/mol)

CC(N)(C#N)C#N + hydrogen bromide (Br) -> NBr + CC(C#N)C#N: ΔH 84.9 kJ/mol
  broken: N-C in CC(N)(C#N)C#N 294.2, Br-H in hydrogen bromide (Br) 364.7
  formed: N-Br in NBr 217.8, C-H in CC(C#N)C#N 356.2